**Computed geometry (isolated molecules, Å, at the energy minimum)**

41
C14H20N6S
N -0.5051 -1.3804 -0.7263
H 1.2643 2.1987 0.9148
C -2.6818 -1.8188 3.6453
H -1.5129 -2.7487 1.3494
N 1.0207 2.0593 -1.1376
S 0.7649 4.4177 0.1626
H -0.4818 3.9817 0.3815
N -1.8426 1.1293 1.5941
C -2.8760 0.9014 3.7507
C -0.4753 -0.6786 -2.0014
C -2.2892 0.3301 2.6018
C 0.8720 -0.0505 -2.3665
H 2.5878 2.9497 0.0114
H 1.3332 0.2317 -0.2665
C -3.3177 0.0765 4.7509
H 1.8697 -1.1737 -3.9421
H -0.7612 -1.3797 -2.7879
H 1.2766 -2.9166 -2.2662
C 1.9912 -0.9649 -2.8778
C -1.6012 -1.6697 1.4084
C -1.1479 -0.8627 0.3877
H 0.6688 0.6745 -3.1627
H -1.2351 0.1036 -1.9973
H -2.9657 1.9757 3.8189
C -1.3028 0.5485 0.5469
C 2.1479 -2.2763 -2.1263
H -0.5616 -2.3812 -0.7941
N -3.2278 -1.2824 4.7094
H 2.2724 -2.1105 -1.0566
H 1.2489 2.5801 -1.9773
H 3.4592 0.1053 -0.7658
N 3.1979 -0.1400 -2.7067
C -2.1831 -1.0751 2.5436
C 1.5073 2.7798 0.0256
H -2.6148 -2.9020 3.6211
H 3.2394 0.5376 -3.4584
C 1.5451 0.7139 -1.2242
H -0.9335 1.2131 -0.2256
N 2.9984 0.6235 -1.5009
H -3.7713 0.4838 5.6436
H 3.0231 -2.8036 -2.4995

Structure: C[C@@H]1NN[C@@H](NCS)[C@@H]1CNc1cnc2ccncc2c1

41
C14H20N6S
H -0.1084 -0.9541 3.7371
H 3.9405 -3.6055 -5.4272
C -0.5802 1.5403 1.2823
H -1.0875 -1.1179 2.2847
H -2.2789 2.8155 0.7235
C -0.2123 -0.6189 2.7055
C -0.1522 0.7287 0.0755
H -1.9161 3.1771 2.9254
H 0.6677 -0.9394 2.1510
H -4.4246 1.4657 3.2943
C -2.0628 1.9263 1.3188
H 1.7894 1.4274 0.3241
C 3.3763 -1.4946 -2.8416
H -0.0261 2.4840 1.2610
H 5.1739 -2.1245 -3.8473
C 1.8945 -0.1140 -0.9695
H -4.5561 2.0746 0.7907
C 1.9763 -1.6424 -2.8114
N 4.0381 -0.6750 -1.9690
C 1.2235 -0.9247 -1.8532
C 3.4148 -3.0346 -4.6747
N -2.2941 2.2562 2.7331
C -0.3526 0.8923 2.6764
H -2.1256 0.5225 3.6394
H -4.8400 0.4234 0.2433
H 0.3102 -2.6393 -3.7623
H 3.8534 0.6052 -0.3949
N 1.2911 0.5922 0.0588
N -1.5180 1.3216 3.4936
H 0.5460 1.3229 3.1203
C 4.0988 -2.2211 -3.8077
N 2.0642 -3.1866 -4.6637
C 1.3879 -2.5112 -3.7632
H -2.6131 -0.0398 1.2215
C 3.3168 -0.0354 -1.0897
H -0.5878 -0.2697 0.1142
S -5.0423 0.5207 2.5748
H 0.1473 -1.0263 -1.8349
H -0.5299 1.1986 -0.8408
N -2.8889 0.8489 0.8254
C -4.3130 1.0309 0.9762

Structure: C[C@@H]1NN[C@H](NCS)[C@@H]1CNc1cnc2ccncc2c1